**Conformers, calculated (isolated molecules, atoms numbered as in the SMILES, hydrogens last, machine-learned potential, ±0.004 eV)**

C=C[C@@H](CC(=O)OC)C(=O)O:

| conformer | shape | relative energy (eV) |
| --- | --- | --- |
| 1 | C1-C2-C3-C4 122°; C2-C3-C4-C5 -178°; C3-C4-C5-O6 4°; C4-C5-O7-C8 -180°; C2-C3-C9-O10 -90° | 0.000 |
| 2 | C1-C2-C3-C4 -5°; C2-C3-C4-C5 -174°; C3-C4-C5-O6 15°; C4-C5-O7-C8 -179°; C2-C3-C9-O10 -110° | 0.004 |
| 3 | C1-C2-C3-C4 110°; C2-C3-C4-C5 66°; C3-C4-C5-O6 4°; C4-C5-O7-C8 -179°; C2-C3-C9-O10 -160° | 0.044 |
| 4 | C1-C2-C3-C4 10°; C2-C3-C4-C5 66°; C3-C4-C5-O6 19°; C4-C5-O7-C8 -177°; C2-C3-C9-O10 -167° | 0.092 |
| 5 | C1-C2-C3-C4 -2°; C2-C3-C4-C5 -71°; C3-C4-C5-O6 -38°; C4-C5-O7-C8 178°; C2-C3-C9-O10 66° | 0.102 |

C=C[C@@H](CC1CC1)C(=O)O:

| conformer | shape | relative energy (eV) |
| --- | --- | --- |
| 1 | C1-C2-C3-C4 116°; C2-C3-C4-C5 -177°; C3-C4-C5-C6 -157°; C2-C3-C8-O9 -60°; C3-C8-O10-H22 -179° | 0.000 |
| 2 | C1-C2-C3-C4 110°; C2-C3-C4-C5 -66°; C3-C4-C5-C6 -153°; C2-C3-C8-O9 -34°; C3-C8-O10-H22 177° | 0.018 |
| 3 | C1-C2-C3-C4 122°; C2-C3-C4-C5 -179°; C3-C4-C5-C6 153°; C2-C3-C8-O9 118°; C3-C8-O10-H22 179° | 0.032 |
| 4 | C1-C2-C3-C4 105°; C2-C3-C4-C5 64°; C3-C4-C5-C6 157°; C2-C3-C8-O9 -14°; C3-C8-O10-H22 179° | 0.041 |
| 5 | C1-C2-C3-C4 -10°; C2-C3-C4-C5 -168°; C3-C4-C5-C6 -89°; C2-C3-C8-O9 -93°; C3-C8-O10-H22 -176° | 0.047 |